# Conformers (calculated, gas phase, atoms numbered as in the SMILES, hydrogens last, machine-learned potential, ±0.1 kcal/mol)

## C=C[C@@H](c1ccc(Cl)cc1)[S@](C)=O

conformer: shape | ΔE (kcal/mol)
1: C1-C2-C3-C4 8°; C2-C3-C4-C5 -117°; C2-C3-S11-C12 169° | 0.00
2: C1-C2-C3-C4 122°; C2-C3-C4-C5 60°; C2-C3-S11-C12 64° | 0.48
3: C1-C2-C3-C4 139°; C2-C3-C4-C5 17°; C2-C3-S11-C12 -69° | 0.65
4: C1-C2-C3-C4 149°; C2-C3-C4-C5 -124°; C2-C3-S11-C12 174° | 0.69
5: C1-C2-C3-C4 -132°; C2-C3-C4-C5 25°; C2-C3-S11-C12 -79° | 1.58

## C[C@@H]1CC(=O)N(N)C1

1: C4-N6-N7-H15 98° | 0.00
2: C4-N6-N7-H15 15° | 0.28

## O[C@H]1CC[C@H](S)CC1

1: H9-O1-C2-C3 59°; C4-C5-S6-H16 -64°; O1 on C2 equatorial; S6 on C5 equatorial | 0.00
2: H9-O1-C2-C3 -179°; C4-C5-S6-H16 179°; O1 on C2 equatorial; S6 on C5 equatorial | 0.17
3: H9-O1-C2-C3 -63°; C4-C5-S6-H16 -64°; O1 on C2 equatorial; S6 on C5 equatorial | 0.28
4: H9-O1-C2-C3 -62°; C4-C5-S6-H16 179°; O1 on C2 equatorial; S6 on C5 equatorial | 0.46
5: H9-O1-C2-C3 179°; C4-C5-S6-H16 176°; O1 on C2 axial; S6 on C5 axial | 0.86